# Geometry (computed, isolated molecules, Å, at the energy minimum)

25
C8H14O3
C 1.609 -1.189 0.286
H 1.119 2.326 3.492
C -1.545 -0.099 -0.428
H -2.265 0.720 -0.512
O -1.195 0.654 1.735
C -0.462 0.293 0.566
H 0.093 -1.488 1.674
H 0.077 1.160 0.187
H -1.334 -0.931 -3.573
H 1.433 1.531 1.850
C -1.881 -0.732 -2.657
O -0.937 -0.354 -1.677
H -2.416 -1.634 -2.350
H -2.070 -0.991 -0.071
H 2.105 -2.083 0.653
H 3.294 -0.139 -0.455
H -1.174 1.586 3.508
H 2.594 -1.284 -1.581
O 1.691 0.576 -1.435
H -2.604 0.069 -2.832
C -0.520 1.359 2.679
H 0.833 0.266 -1.753
C 0.461 -0.853 0.875
C 2.344 -0.519 -0.837
C 0.752 1.755 2.655
SMILES: C=CO[C@@H](/C=C\CO)COC